Reaction energies (computed, gas phase, 298.15 K, from a machine-learned potential, ±3 kJ/mol)

| reaction | type | ΔH (kJ/mol) | Gibbs energy of reaction (kJ/mol) |
| --- | --- | --- | --- |
| O=C(O)C(O)C(O)c1ccc(C(F)(F)F)cc1 + O (water) = O=CC(O)C(O)c1ccc(C(F)(F)F)cc1 + OO (hydrogen peroxide) | reverse of the oxidation of the C(=O)-H group with hydrogen peroxide | 361 | 355 |
| O=CC=C(O)c1ccc(Cl)cc1 + O (water) = O=CC(O)C(O)c1ccc(Cl)cc1 | reverse of the loss of water | 26 | 72 |
| CN=CC(O)C(O)c1ccccc1 + O (water) = O=CC(O)C(O)c1ccccc1 + CN (methylamine) | reverse of the imine formation with methylamine | 29 | 23 |
| C#CC(O)C(O)CC(C)CCl + Cl (hydrogen chloride) = C#CC(O)C(O)CC(C)C + ClCl (chlorine) | reverse of the chlorination of a saturated carbon | 119 | 116 |